# Reaction energies (computed, gas phase, 298.15 K, ±3 kJ/mol)

{"reaction": "CS(=O)(=O)C1CC(N)C(=O)O1 + chlorine, ClCl → NC1CC(S(=O)(=O)CCl)OC1=O + hydrogen chloride, Cl", "type": "chlorination of a saturated carbon", "delta_h_kj_per_mol": -87}
{"reaction": "CS(=O)(=O)C1CC(N)C(=O)O1 + chlorine, ClCl → CS(=O)(=O)C1CC(N)(Cl)C(=O)O1 + hydrogen chloride, Cl", "type": "chlorination of a saturated carbon", "delta_h_kj_per_mol": -129}
{"reaction": "CC(=O)Nc1nc(C(C)(C)C)co1 + nitric acid, O[N+](=O)[O-] → CC(=O)Nc1nc(C(C)(C)C)c([N+](=O)[O-])o1 + water, O", "type": "nitration of the aromatic ring with nitric acid", "delta_h_kj_per_mol": -89}
{"reaction": "CC(=O)Nc1nc(C(C)(C)C)co1 + water, O → acetic acid, CC(=O)O + CC(C)(C)c1coc(N)n1", "type": "hydrolysis of the C(=O)-N bond", "delta_h_kj_per_mol": -4}
{"reaction": "CC(=O)Nc1nc(C(C)(C)C)co1 + chlorine, ClCl → CC(=O)Nc1nc(C(C)(C)CCl)co1 + hydrogen chloride, Cl", "type": "chlorination of a saturated carbon", "delta_h_kj_per_mol": -120}
{"reaction": "CC(=O)Nc1nc(C(C)(C)C)co1 + chlorine, ClCl → CC(=O)Nc1nc(C(C)(C)C)c(Cl)o1 + hydrogen chloride, Cl", "type": "chlorination of the aromatic ring", "delta_h_kj_per_mol": -97}
{"reaction": "CC(=O)Nc1nc(C(C)(C)C)co1 + methane, C → CC(=O)Nc1nc(C)co1 + isobutane, CC(C)C", "type": "exchange of groups with methane", "delta_h_kj_per_mol": 22}
{"reaction": "CC(=O)Nc1nc(C(C)(C)C)co1 + chlorine, ClCl → CC(C)(C)c1coc(NC(=O)CCl)n1 + hydrogen chloride, Cl", "type": "chlorination of a saturated carbon", "delta_h_kj_per_mol": -97}